**Enthalpies of isomers (calculated, gas phase, 298.15 K)**

C11H15N3O3 (±1.1 kJ/mol):

| isomer | ΔH relative to the lowest isomer listed (kJ/mol) |
| --- | --- |
| N[C@H]1CC[C@@](/C=N\O)(C(=O)n2cccc2)CO1 | 12.2 |
| N[C@H]1CC[C@](/C=N\O)(C(=O)n2cccc2)CO1 | 0.0 |
| N[C@H]1CC[C@](/C=N/O)(C(=O)n2cccc2)CO1 | 3.8 |
| N[C@H]1CC[C@@](/C=N/O)(C(=O)n2cccc2)CO1 | 0.8 |

C8H11F3O3S (±1 kJ/mol):

| isomer | ΔH relative to the lowest isomer listed (kJ/mol) |
| --- | --- |
| CO[C@H]1CCO[C@@H]2OC[C@]21SC(F)(F)F | 75.5 |
| CO[C@H]1CCO[C@@H]2OC[C@@]21SC(F)(F)F | 0.0 |
| CO[C@H]1CCO[C@H]2OC[C@@]21SC(F)(F)F | 78.0 |
| CO[C@H]1CCO[C@H]2OC[C@]21SC(F)(F)F | 0.9 |

C7H14N2O (±1.9 kJ/mol):

| isomer | ΔH relative to the lowest isomer listed (kJ/mol) |
| --- | --- |
| C=C(C)C[C@H](N=O)N(C)C | 301.5 |
| CC(C)[C@](O)(C#N)CCN | 0.0 |

C8H10O4 (±2 kJ/mol):

| isomer | ΔH relative to the lowest isomer listed (kJ/mol) |
| --- | --- |
| C=CO[C@H](/C=C/C(=O)O)C(C)=O | 83.1 |
| CC(=O)[C@H]1COC(=O)[C@@H]1[C@H]1CO1 | 82.3 |
| C=C/C=C(\CC(=O)O)C(=O)OC | 0.0 |

C5H7N3OS (±1.9 kJ/mol):

| isomer | ΔH relative to the lowest isomer listed (kJ/mol) |
| --- | --- |
| CSc1nc(C(N)=O)c[nH]1 | 0.0 |
| ONCSc1ccnnc1 | 358.7 |
| CC(=O)Nc1cc(S)n[nH]1 | 71.6 |
| NCc1nc(C(N)=O)cs1 | 8.8 |

C14H17F3N2OS (±1.3 kJ/mol):

| isomer | ΔH relative to the lowest isomer listed (kJ/mol) |
| --- | --- |
| O=C(Nc1cscc1C(F)(F)F)[C@H]1CCC[C@@H]2CNC[C@@H]21 | 5.1 |
| O=C(Nc1cscc1C(F)(F)F)[C@H]1CCC[C@@H]2CNC[C@H]21 | 25.4 |
| O=C(Nc1cscc1C(F)(F)F)[C@H]1CCC[C@H]2CNC[C@@H]21 | 0.0 |
| O=C(Nc1cscc1C(F)(F)F)[C@H]1CCC[C@H]2CNC[C@H]21 | 2.4 |